# Computed acidities (gas phase, 298.15 K, machine-learned potential, ±2 kJ/mol)

## N#Cc1cc(CN)nc(C(=O)O)n1

ion formed,atom,deprotonation enthalpy (kJ/mol)
N#Cc1cc(CN)nc(C(=O)[O-])n1,O,1383.7

## N#Cc1nc(O)cc(Cl)n1

ion formed,atom,deprotonation enthalpy (kJ/mol)
N#Cc1nc([O-])cc(Cl)n1,O,1328.3

## N#Cc1nc(S)cc(-c2ccccc2)n1

ion formed,atom,deprotonation enthalpy (kJ/mol)
N#Cc1nc([S-])cc(-c2ccccc2)n1,S,1336.3